# Geometry and vibrations (calculated, isolated molecules, Å, at the energy minimum)

## C=C[C@H](CO)OC(=O)CCC(=O)O, C8H12O5

25
C8H12O5
H -2.725 -0.528 1.070
C 1.880 1.070 -0.322
H 1.986 0.654 0.681
H -0.610 2.968 -3.498
C 0.027 -2.582 1.175
H 2.657 1.821 -0.464
O 2.059 0.085 -1.310
H -1.857 -1.199 -0.314
H -2.028 -2.870 1.583
O -0.272 0.607 1.860
C -0.770 0.241 0.824
O 0.407 -3.638 1.909
H -1.218 -1.731 2.642
C 0.523 1.768 -0.425
H -1.345 1.607 -2.482
C -1.312 -2.050 1.604
H 1.131 3.295 -1.848
O 0.705 -2.133 0.283
C 0.370 2.538 -1.696
H 0.418 2.432 0.436
O -0.520 0.778 -0.373
C -1.758 -0.895 0.725
H 1.275 -3.908 1.582
C -0.583 2.360 -2.606
H 1.559 -0.690 -1.035

Harmonic vibrations (cm^-1): 37, 58, 68, 82, 103, 104, 140, 155, 219, 243, 272, 294, 349, 398, 451, 497, 514, 543, 568, 606, 632, 653, 723, 767, 833, 862, 904, 932, 942, 979, 1001, 1013, 1020, 1065, 1080, 1113, 1152, 1171, 1203, 1243, 1261, 1274, 1316, 1328, 1331, 1376, 1409, 1418, 1434, 1439, 1458, 1462, 1479, 1507, 1702, 1787, 1803, 3047, 3057, 3072, 3077, 3102, 3119, 3141, 3157, 3169, 3257, 3767, 3803
Zero-point energy: 126.6 kcal/mol
Entropy at 298.15 K (vibrations below 60 cm^-1 counted as 60): 492.4 J/(mol K)
Rotational constants (GHz): 1.426, 0.488, 0.430

## N#Cc1nccc(B(O)O)n1, C5H4BN3O2

15
C5H4BN3O2
B -1.475 -0.755 1.108
H -2.178 -1.504 2.750
O -1.354 -1.167 2.392
H 3.093 0.569 0.595
C 0.672 0.702 -1.529
C 1.063 -0.071 0.970
N 0.263 1.460 -3.988
O -2.644 -0.823 0.437
C -0.192 -0.180 0.383
C 2.092 0.455 0.201
C 0.451 1.125 -2.898
H 1.223 -0.387 1.990
N -0.389 0.214 -0.891
H -2.536 -0.486 -0.460
N 1.910 0.849 -1.060

Harmonic vibrations (cm^-1): 63, 105, 128, 146, 186, 312, 349, 408, 416, 513, 530, 539, 576, 607, 681, 716, 724, 815, 879, 885, 1006, 1019, 1024, 1056, 1117, 1186, 1212, 1292, 1376, 1403, 1472, 1487, 1582, 1625, 2296, 3189, 3220, 3787, 3857
Zero-point energy: 62.6 kcal/mol
Entropy at 298.15 K (vibrations below 60 cm^-1 counted as 60): 401.4 J/(mol K)
Rotational constants (GHz): 2.122, 0.750, 0.554

## CS[C@]12CS[C@](C)(O)[C@H]1OCC[C@](N)(CO)C2, C11H21NO3S2

38
C11H21NO3S2
H -2.596 -1.658 -0.704
H 2.291 1.804 -1.251
H 1.640 -2.981 1.455
H -1.161 1.741 -0.437
H 0.444 0.149 1.673
C -1.541 -1.663 -0.429
H -0.739 2.007 -3.206
C -1.858 1.543 2.191
C -0.179 -1.902 1.883
H 2.844 -0.436 -0.797
C 0.358 0.955 -1.680
C 2.128 0.009 -0.109
H -2.704 2.030 2.671
H -1.356 2.272 1.557
N 0.734 -0.136 -2.586
S -1.242 -2.956 0.811
H 1.132 1.919 0.062
H -0.008 3.070 -1.995
H 0.943 -0.974 -2.060
C -1.121 -0.317 0.178
O 1.174 -1.016 0.127
H -1.722 -1.245 2.832
C 0.157 2.173 -2.593
S -2.549 0.191 1.220
H -1.178 1.173 2.953
C 1.065 -2.652 2.311
C -0.958 0.774 -0.903
C 0.128 -0.663 1.013
H -0.949 -1.865 -1.317
O 1.282 2.407 -3.405
H -1.770 0.619 -1.621
H 0.763 -3.513 2.905
H 1.585 1.530 -3.672
C 1.512 1.257 -0.719
O -0.834 -1.539 3.078
H 2.654 0.250 0.820
H 1.675 -2.002 2.939
H -0.046 -0.355 -3.197

Harmonic vibrations (cm^-1): 67, 78, 99, 117, 126, 165, 180, 184, 208, 220, 230, 240, 244, 275, 284, 300, 322, 344, 359, 371, 388, 404, 409, 428, 430, 498, 529, 545, 551, 589, 600, 647, 662, 729, 750, 770, 779, 829, 879, 897, 901, 937, 951, 954, 972, 976, 984, 990, 1013, 1047, 1067, 1075, 1098, 1114, 1128, 1145, 1170, 1173, 1188, 1202, 1204, 1238, 1254, 1282, 1289, 1311, 1316, 1351, 1356, 1359, 1377, 1386, 1394, 1411, 1420, 1427, 1449, 1468, 1478, 1486, 1492, 1496, 1498, 1499, 1516, 1518, 1664, 2977, 3018, 3019, 3037, 3042, 3046, 3049, 3064, 3066, 3086, 3092, 3112, 3125, 3125, 3131, 3145, 3179, 3485, 3578, 3691, 3734
Zero-point energy: 203.8 kcal/mol
Entropy at 298.15 K (vibrations below 60 cm^-1 counted as 60): 551.0 J/(mol K)
Rotational constants (GHz): 0.630, 0.299, 0.262